Computed molecules in contact (isolated molecules, best geometry found, against the relaxed molecules far apart, ±0.1 kcal/mol):

pair	interaction energy (kcal/mol)	closest contact
c1cc[nH]c1 with CC(N)=O	-8.3	H···O 1.92 Å